# Isomers (calculated, gas phase, 298.15 K, from a machine-learned potential, ±1.4 kJ/mol)

## C3HF3N2OS

isomer	relative enthalpy (kJ/mol)
FC(F)(F)Oc1ncsn1	0
FC(F)(F)Oc1ncns1	12
FC(F)(F)Oc1cnsn1	17
FC(F)(F)Oc1nncs1	87
FC(F)(F)Oc1csnn1	98
Oc1snnc1C(F)(F)F	102
FC(F)(F)Oc1cnns1	122

## C4H10O3SSi

isomer	relative enthalpy (kJ/mol)
CC(=O)CO[SiH2][S@](C)=O	0
C[S@](=O)[SiH2]CCC(=O)O	10
CC(=O)C[SiH2]S(C)(=O)=O	32
C[S@](=O)[C@@H](C[SiH3])C(=O)O	39
CS(=O)(=O)CC(=O)C[SiH3]	57
CS(=O)(=O)C/C(O)=C/[SiH3]	87

## C14H13N

isomer	relative enthalpy (kJ/mol)
C#C/C=C/C=C/C=C/c1ccc(N)cc1	0
C#C/C=C/C=C\C=C\c1ccc(N)cc1	6
C#C/C=C/C=C/C=C\c1ccc(N)cc1	11
C#C/C=C/C=C\C=C/c1ccc(N)cc1	17

## C12H21NS

isomer	relative enthalpy (kJ/mol)
C1CN[C@H]2CSCC[C@@H]3CCC[C@@]32C1	0
C1CN[C@H]2CSCC[C@H]3CCC[C@]32C1	1
C1CN[C@H]2CSCC[C@H]3CCC[C@@]32C1	2
C1CN[C@H]2CSCC[C@@H]3CCC[C@]32C1	14